## Computed effects of one substituent (gas phase, 298.15 K, ±0.03 eV)

### Bond dissociation enthalpy

substituent	molecule	product	bond dissociation enthalpy (eV)
formyl	COC(=O)CNCC=O	COC(=O)CN[CH]C=O + [H]	3.294
carboxy	COC(=O)CNCC(=O)O	COC(=O)CN[CH]C(=O)O + [H]	3.478
methoxycarbonyl	COC(=O)CNCC(=O)OC	COC(=O)[CH]NCC(=O)OC + [H]	3.486
ethynyl	C#CCNCC(=O)OC	C#C[CH]NCC(=O)OC + [H]	3.529
phenyl	COC(=O)CNCc1ccccc1	COC(=O)CN[CH]c1ccccc1 + [H]	3.615
cyano	COC(=O)CNCC#N	COC(=O)CN[CH]C#N + [H]	3.669
carbamoyl	COC(=O)CNCC(N)=O	COC(=O)CN[CH]C(N)=O + [H]	3.759
methylthio	COC(=O)CNCSC	COC(=O)CN[CH]SC + [H]	3.961
amino	COC(=O)CNCN	COC(=O)CN[CH]N + [H]	3.972
ethyl	CCCNCC(=O)OC	CC[CH]NCC(=O)OC + [H]	3.995
cyclopropyl	COC(=O)CNCC1CC1	COC(=O)CN[CH]C1CC1 + [H]	3.997
tert-butyl	COC(=O)CNCC(C)(C)C	COC(=O)CN[CH]C(C)(C)C + [H]	4.023
dimethylamino	COC(=O)CNCN(C)C	COC(=O)CN[CH]N(C)C + [H]	4.039
hydroxymethyl	COC(=O)CNCCO	COC(=O)CN[CH]CO + [H]	4.050
acetamido	COC(=O)CNCNC(C)=O	COC(=O)CN[CH]NC(C)=O + [H]	4.118
methoxy	COCNCC(=O)OC	CO[CH]NCC(=O)OC + [H]	4.146
chloro	COC(=O)CNCCl	COC(=O)CN[CH]Cl + [H]	4.159
acetoxy	COC(=O)CNCOC(C)=O	COC(=O)CN[CH]OC(C)=O + [H]	4.191
bromo	COC(=O)CNCBr	COC(=O)CN[CH]Br + [H]	4.203
fluoro	COC(=O)CNCF	COC(=O)CN[CH]F + [H]	4.255

### Deprotonation enthalpy

substituent	molecule	product	deprotonation enthalpy (eV)
nitro	COc1nc2ccc([N+](=O)[O-])cc2[nH]1	COc1nc2ccc([N+](=O)[O-])cc2[n-]1	14.155
cyano	COc1nc2ccc(C#N)cc2[nH]1	COc1nc2ccc(C#N)cc2[n-]1	14.220
formyl	COc1nc2ccc(C=O)cc2[nH]1	COc1nc2ccc(C=O)cc2[n-]1	14.341
trifluoromethyl	COc1nc2ccc(C(F)(F)F)cc2[nH]1	COc1nc2ccc(C(F)(F)F)cc2[n-]1	14.379
carboxy	COc1nc2ccc(C(=O)O)cc2[nH]1	COc1nc2ccc(C(=O)O)cc2[n-]1	14.412
acetyl	COc1nc2ccc(C(C)=O)cc2[nH]1	COc1nc2ccc(C(C)=O)cc2[n-]1	14.424
carbamoyl	COc1nc2ccc(C(N)=O)cc2[nH]1	COc1nc2ccc(C(N)=O)cc2[n-]1	14.466
acetamido	COc1nc2ccc(NC(C)=O)cc2[nH]1	COc1nc2ccc(NC(C)=O)cc2[n-]1	14.511
chloro	COc1nc2ccc(Cl)cc2[nH]1	COc1nc2ccc(Cl)cc2[n-]1	14.522
acetoxy	COc1nc2ccc(OC(C)=O)cc2[nH]1	COc1nc2ccc(OC(C)=O)cc2[n-]1	14.527
mercapto	COc1nc2ccc(S)cc2[nH]1	COc1nc2ccc(S)cc2[n-]1	14.547
methylthio	COc1nc2ccc(SC)cc2[nH]1	COc1nc2ccc(SC)cc2[n-]1	14.566
hydroxymethyl	COc1nc2ccc(CO)cc2[nH]1	COc1nc2ccc(CO)cc2[n-]1	14.596
fluoro	COc1nc2ccc(F)cc2[nH]1	COc1nc2ccc(F)cc2[n-]1	14.608
vinyl	C=Cc1ccc2nc(OC)[nH]c2c1	C=Cc1ccc2nc(OC)[n-]c2c1	14.640
benzyl	COc1nc2ccc(Cc3ccccc3)cc2[nH]1	COc1nc2ccc(Cc3ccccc3)cc2[n-]1	14.687
isopropyl	COc1nc2ccc(C(C)C)cc2[nH]1	COc1nc2ccc(C(C)C)cc2[n-]1	14.772
H	COc1nc2ccccc2[nH]1	COc1nc2ccccc2[n-]1	14.773
methyl	COc1nc2ccc(C)cc2[nH]1	COc1nc2ccc(C)cc2[n-]1	14.803
amino	COc1nc2ccc(N)cc2[nH]1	COc1nc2ccc(N)cc2[n-]1	14.851

### Proton affinity

substituent	molecule	product	proton affinity (eV)
cyano	CC(C)N1CC(C#N)CC1=O	CC(C)N1CC(C#N)CC1=[OH+]	9.161
nitro	CC(C)N1CC([N+](=O)[O-])CC1=O	CC(C)N1CC([N+](=O)[O-])CC1=[OH+]	9.213
trifluoromethyl	CC(C)N1CC(C(F)(F)F)CC1=O	CC(C)N1CC(C(F)(F)F)CC1=[OH+]	9.319
fluoro	CC(C)N1CC(F)CC1=O	CC(C)N1CC(F)CC1=[OH+]	9.374
methylsulfonyl	CC(C)N1CC(S(C)(=O)=O)CC1=O	CC(C)N1CC(S(C)(=O)=O)CC1=[OH+]	9.407
formyl	CC(C)N1CC(C=O)CC1=O	CC(C)N1CC(C=O)CC1=[OH+]	9.459
mercapto	CC(C)N1CC(S)CC1=O	CC(C)N1CC(S)CC1=[OH+]	9.460
ethynyl	C#CC1CC(=O)N(C(C)C)C1	C#CC1CC(=[OH+])N(C(C)C)C1	9.488
methylthio	CSC1CC(=O)N(C(C)C)C1	CSC1CC(=[OH+])N(C(C)C)C1	9.509
hydroxy	CC(C)N1CC(O)CC1=O	CC(C)N1CC(O)CC1=[OH+]	9.550
acetoxy	CC(=O)OC1CC(=O)N(C(C)C)C1	CC(=O)OC1CC(=[OH+])N(C(C)C)C1	9.552
H	CC(C)N1CCCC1=O	CC(C)N1CCCC1=[OH+]	9.560
vinyl	C=CC1CC(=O)N(C(C)C)C1	C=CC1CC(=[OH+])N(C(C)C)C1	9.576
acetyl	CC(=O)C1CC(=O)N(C(C)C)C1	CC(=O)C1CC(=[OH+])N(C(C)C)C1	9.591
methoxycarbonyl	COC(=O)C1CC(=O)N(C(C)C)C1	COC(=O)C1CC(=[OH+])N(C(C)C)C1	9.591
dimethylamino	CC(C)N1CC(N(C)C)CC1=O	CC(C)N1CC(N(C)C)CC1=[OH+]	9.613
phenyl	CC(C)N1CC(c2ccccc2)CC1=O	CC(C)N1CC(c2ccccc2)CC1=[OH+]	9.627
carbamoyl	CC(C)N1CC(C(N)=O)CC1=O	CC(C)N1CC(C(N)=O)CC1=[OH+]	9.655
aminomethyl	CC(C)N1CC(CN)CC1=O	CC(C)N1CC(CN)CC1=[OH+]	9.685
hydroxymethyl	CC(C)N1CC(CO)CC1=O	CC(C)N1CC(CO)CC1=[OH+]	9.765